**Calculated reaction enthalpies from bond strengths (isolated molecules, 298.15 K, bond dissociation enthalpies in kcal/mol, ±0.5 kcal/mol)**

CC(=O)c1ccncc1 + methane (C) -> acetone (CC(C)=O) + pyridine (c1ccncc1): ΔH 4.4 kcal/mol
  broken: C-C in CC(=O)c1ccncc1 95.8, C-H in methane (C) 104.7
  formed: C-C in acetone (CC(C)=O) 84.2, C-H in pyridine (c1ccncc1) 111.9

CC(C)(C)CC(=O)O + hydrogen ([H][H]) -> neopentane (CC(C)(C)C) + formic acid (O=CO): ΔH -3.9 kcal/mol
  broken: C-C in CC(C)(C)CC(=O)O 92.9, H-H in hydrogen ([H][H]) 104.1
  formed: C-H in neopentane (CC(C)(C)C) 102.5, C-H in formic acid (O=CO) 98.4

CC(C)(C)CC=O + hydrogen bromide (Br) -> CC(C)(C)CC(=O)Br + hydrogen ([H][H]): ΔH 1.8 kcal/mol
  broken: C-H in CC(C)(C)CC=O 88.1, Br-H in hydrogen bromide (Br) 87.2
  formed: C-Br in CC(C)(C)CC(=O)Br 69.4, H-H in hydrogen ([H][H]) 104.1